Computed tautomeric equilibria (gas phase, 298.15 K, ±0.3 to 0.9 kcal/mol)

tautomer A	tautomer B	ΔH (A to B) (kcal/mol)	ΔG (A to B) (kcal/mol)
C(=Nc1nnc[nH]1)C1(Sc2ccn[nH]2)CCCCCC1	C(=Nc1nnc[nH]1)C1(Sc2cc[nH]n2)CCCCCC1	4.0	3.3
C(=Nc1nnc[nH]1)C1(Sc2ccn[nH]2)CCCCCC1	C(=Nc1nc[nH]n1)C1(Sc2cc[nH]n2)CCCCCC1	1.5	0.7
C(=Nc1nnc[nH]1)C1(Sc2ccn[nH]2)CCCCCC1	C(=Nc1ncn[nH]1)C1(Sc2cc[nH]n2)CCCCCC1	-2.6	-3.2
C(=Nc1nnc[nH]1)C1(Sc2ccn[nH]2)CCCCCC1	C(=Nc1ncn[nH]1)C1(Sc2ccn[nH]2)CCCCCC1	-4.6	-4.8
C=C(C)CC(F)=S	C=C(C)C=C(F)S	4.5	4.6
CC(=O)NCP(C)c1cccc(C)c1[N+](=O)[O-]	C=C(O)NCP(C)c1cccc(C)c1[N+](=O)[O-]	26.7	26.8
CC(=O)NCP(C)c1cccc(C)c1[N+](=O)[O-]	CC(O)=NCP(C)c1cccc(C)c1[N+](=O)[O-]	13.1	13.7
CN(C)COC(=O)C(N)S(C)(=O)=O	CN(C)COC(O)C(=N)S(C)(=O)=O	23.6	23.7
CN(C)COC(=O)C(N)S(C)(=O)=O	CN(C)COC(O)=C(N)S(C)(=O)=O	17.2	17.7
CS(=O)(=O)C(O)C(=O)OCC(=O)O	CS(=O)(=O)C(O)C(=O)OC=C(O)O	21.6	21.5
CS(=O)(=O)C(O)C(=O)OCC(=O)O	CS(=O)(=O)C(O)=C(O)OCC(=O)O	18.5	19.0
CS(=O)(=O)C(O)C(=O)OCC(=O)O	CS(=O)(=O)C(=O)C(O)OCC(=O)O	21.1	20.6
CS(=O)(=O)C(O)C(=O)OCC(=O)O	CS(=O)(=O)C(=O)C(O)OC=C(O)O	41.0	40.2
COCCC(=N)OCC(=O)O	COCCC(=N)OC=C(O)O	25.8	25.5
COC(CCN)=NCC(C)=O	COC(CCN)=NC=C(C)O	3.2	3.1
COC(CCN)=NCC(C)=O	C=C(O)CN=C(CCN)OC	11.3	11.7
CCc1n[nH]nc1Br	CCc1nn[nH]c1Br	4.8	4.7
CCc1n[nH]nc1Br	CCc1[nH]nnc1Br	3.8	3.8
C#CCC(O)=CC(=O)CSC	C#CCC(=O)CC(O)=CSC	13.2	12.4
C#CCC(O)=CC(=O)CSC	C#CCC(=O)CC(=O)CSC	2.6	2.0
C#CCC(O)=CC(=O)CSC	C#CCC(O)=CC(O)=CSC	11.6	11.5
C#CCC(O)=CC(=O)CSC	C#CCC(=O)C=C(O)CSC	1.3	1.3
CC(C(=O)NCS)C(C)(C)C	CC(C(O)=NCS)C(C)(C)C	14.7	14.9
CC(C(=O)NCS)C(C)(C)C	CC(=C(O)NCS)C(C)(C)C	30.7	30.9
CN(C)CC(C)(C)C1C([N+](=O)[O-])CCN1C=NO	CN(C)CC(C)(C)C1C(=[N+]([O-])O)CCN1CN=O	33.4	33.1
CN(C)CC(C)(C)C1C([N+](=O)[O-])CCN1C=NO	CN(C)CC(C)(C)C1C([N+](=O)[O-])CCN1CN=O	23.3	23.0
CN(C)CC(C)(C)C1C([N+](=O)[O-])CCN1C=NO	CN(C)CC(C)(C)C1C(=[N+]([O-])O)CCN1C=NO	14.3	13.2
CC(=O)Nc1ccc(N)nn1	CC(=O)N=c1ccc(=N)[nH][nH]1	23.1	23.4
CC(=O)Nc1ccc(N)nn1	CC(=O)Nc1ccc(=N)[nH]n1	10.1	9.9
CC(=O)Nc1ccc(N)nn1	C=C(O)N=c1ccc(=N)[nH][nH]1	46.9	47.7
CC(=O)Nc1ccc(N)nn1	CC(O)=Nc1ccc(=N)[nH]n1	15.5	16.2